Geometry and vibrations (computed, isolated molecules, Å, at the energy minimum)

C=C(C)C1=CCC[C@H]1F, C8H11F

20
C=C(C)C1=CCC[C@H]1F C8H11F
H -2.52 0.04 -2.43
C 0.34 -0.33 2.27
C -0.67 0.08 -1.36
H 2.53 -0.18 2.00
C 1.45 0.16 0.16
C -0.03 -0.00 -0.05
H -2.65 0.70 -0.80
H -1.68 -0.49 1.24
H 1.13 0.33 -2.45
C -2.16 -0.06 -1.41
H 1.66 1.35 1.93
H -0.02 0.22 3.14
C 1.61 0.29 1.67
H -2.47 -1.03 -1.03
F 2.11 -0.98 -0.30
C -0.63 -0.28 1.12
H -0.42 0.31 -3.44
H 0.49 -1.36 2.59
H 1.89 1.00 -0.39
C 0.05 0.26 -2.47

Vibrational wavenumbers, cm⁻¹: 71, 95, 164, 200, 209, 280, 326, 410, 428, 497, 584, 626, 716, 744, 807, 860, 889, 913, 925, 956, 962, 1001, 1028, 1067, 1068, 1069, 1123, 1190, 1240, 1285, 1302, 1342, 1349, 1375, 1402, 1428, 1450, 1476, 1489, 1500, 1505, 1648, 1689, 3035, 3042, 3066, 3086, 3092, 3097, 3130, 3132, 3154, 3198, 3245
Zero-point energy: 448.4 kJ/mol
Entropy at 298.15 K (vibrations below 60 cm^-1 counted as 60): 385.8 J/(mol K)
Rotational constants (GHz): 2.605, 1.339, 0.971

O=C(Oc1ccsc1)c1ccccc1, C11H8O2S

22
O=C(Oc1ccsc1)c1ccccc1 C11H8O2S
C 1.59 -0.49 0.84
O -0.81 0.64 0.21
H -4.02 3.61 1.45
H 0.95 -2.03 -2.10
C -2.91 1.29 -0.96
O -0.97 -0.50 -1.73
C -2.34 2.24 1.09
C 2.70 -2.36 -0.89
C -0.38 -0.24 -0.72
H -1.73 2.40 1.97
C 1.49 -1.78 -1.20
S -4.20 2.37 -0.64
H 1.15 0.24 1.51
H 3.32 -0.81 2.06
C -3.52 2.87 0.84
H 3.14 -3.09 -1.56
C 2.81 -1.08 1.15
C 3.36 -2.01 0.29
H 4.31 -2.47 0.53
C 0.93 -0.84 -0.33
H -2.89 0.70 -1.86
C -1.99 1.34 0.05

Vibrational wavenumbers, cm⁻¹: 23, 39, 66, 92, 164, 213, 297, 298, 362, 410, 446, 464, 467, 589, 624, 627, 671, 688, 697, 716, 720, 800, 814, 854, 863, 866, 890, 903, 958, 961, 1001, 1015, 1018, 1047, 1089, 1097, 1116, 1171, 1176, 1196, 1260, 1304, 1335, 1350, 1434, 1462, 1486, 1530, 1577, 1633, 1652, 1787, 3186, 3197, 3206, 3215, 3224, 3230, 3260, 3310
Zero-point energy: 425.5 kJ/mol
Entropy at 298.15 K (vibrations below 60 cm^-1 counted as 60): 449.9 J/(mol K)
Rotational constants (GHz): 2.278, 0.272, 0.243

C=C[C@H](CC(C)=O)O/C=C/[SiH3], C8H14O2Si

25
C=C[C@H](CC(C)=O)O/C=C/[SiH3] C8H14O2Si
H -2.31 1.58 1.95
H -2.55 0.37 0.56
H 2.41 2.69 -2.77
C 0.11 0.24 -0.17
H 0.09 1.62 1.53
C -0.58 -2.29 0.97
O 2.31 1.91 0.25
H 3.07 3.64 -1.41
C 1.76 2.06 -0.82
H 0.96 -0.31 0.24
H -0.00 -1.63 1.61
C 0.62 1.17 -1.26
H -1.78 -3.94 2.81
C -0.57 1.01 0.92
O -0.76 -0.67 -0.83
Si -1.02 -3.98 1.55
C -0.99 -1.86 -0.23
H -1.60 -2.48 -0.88
C -1.88 0.99 1.15
H -0.19 1.78 -1.65
H 0.19 -4.80 1.79
H 1.38 3.84 -1.93
C 2.19 3.12 -1.79
H 0.98 0.57 -2.11
H -1.84 -4.63 0.51

Vibrational wavenumbers, cm⁻¹: 35, 49, 73, 92, 106, 115, 123, 156, 183, 213, 231, 306, 315, 343, 410, 472, 567, 585, 626, 659, 668, 691, 805, 815, 850, 871, 921, 949, 952, 954, 962, 981, 984, 989, 1029, 1070, 1111, 1138, 1190, 1201, 1220, 1263, 1310, 1332, 1380, 1383, 1391, 1409, 1450, 1460, 1474, 1486, 1643, 1696, 1771, 2240, 2244, 2247, 3039, 3046, 3049, 3088, 3116, 3156, 3165, 3171, 3181, 3182, 3248
Zero-point energy: 524.1 kJ/mol
Entropy at 298.15 K (vibrations below 60 cm^-1 counted as 60): 493.5 J/(mol K)
Rotational constants (GHz): 1.967, 0.382, 0.368